Computed torsional profiles of C=NCCl (isolated molecules, the rest relaxed at each angle, atoms numbered as in the SMILES, hydrogens last, ±0.4 kJ/mol)

| C1-N2-C3-Cl4 angle (degrees) | energy (kJ/mol) |
| --- | --- |
| 0 | 0 |
| 15 | 2 |
| 30 | 7 |
| 45 | 13 |
| 60 | 19 |
| 75 | 20 |
| 90 | 18 |
| 105 | 16 |
| 120 | 15 |
| 135 | 17 |
| 150 | 19 |
| 165 | 23 |
| 180 | 24 |
| 195 | 23 |
| 210 | 19 |
| 225 | 17 |
| 240 | 15 |
| 255 | 16 |
| 270 | 18 |
| 285 | 20 |
| 300 | 19 |
| 315 | 13 |
| 330 | 7 |
| 345 | 2 |